Calculated positions (Å), a relaxed molecule. Atoms in no particular order

| atom | x (Å) | y (Å) | z (Å) |
| --- | --- | --- | --- |
| Cl1 | -2.583 | 3.427 | -1.451 |
| H2 | 1.925 | -0.332 | 1.492 |
| H3 | 1.747 | 1.574 | -0.334 |
| H4 | 0.162 | 3.437 | -0.750 |
| C5 | 1.232 | -1.087 | -0.379 |
| H6 | 0.309 | -2.056 | 3.456 |
| C7 | 0.718 | 1.362 | -0.592 |
| C8 | -1.921 | 0.815 | -1.291 |
| H9 | -0.860 | -2.678 | 1.449 |
| C10 | 0.293 | 0.040 | -0.704 |
| C11 | -1.478 | 2.123 | -1.168 |
| H12 | -0.932 | -0.406 | 2.220 |
| F13 | 2.463 | -0.847 | -0.997 |
| C14 | -0.162 | 2.409 | -0.827 |
| H15 | -1.361 | -1.247 | -1.167 |
| H16 | 0.850 | -2.017 | -0.806 |
| H17 | -2.946 | 0.617 | -1.568 |
| C18 | -1.025 | -0.223 | -1.064 |
| Si19 | -0.084 | -1.606 | 2.107 |
| H20 | 2.183 | -2.058 | 1.265 |
| C21 | 1.468 | -1.247 | 1.108 |

Bonds of each atom but hydrogen, with their lengths:
Cl1: C11 1.732
C5: C10 1.502, F13 1.398, H16 1.092, C21 1.514
C7: H3 1.082, C10 1.393, C14 1.388
C8: C11 1.386, H17 1.080, C18 1.390
C10: C5 1.502, C7 1.393, C18 1.391
C11: Cl1 1.732, C8 1.386, C14 1.389
F13: C5 1.398
C14: H4 1.081, C7 1.388, C11 1.389
C18: C8 1.390, C10 1.391, H15 1.083
Si19: H6 1.475, H9 1.478, H12 1.474, C21 1.880
C21: H2 1.092, C5 1.514, Si19 1.880, H20 1.093

Aromatic bonds: C7:C10, C7:C14, C8:C11, C8:C18, C10:C18, C11:C14

SMILES: F[C@@H](C[SiH3])c1ccc(Cl)cc1

Atoms in the order of the SMILES: F13, C5, C21, Si19, C10, C7, C14, C11, Cl1, C8, C18